Computed proton affinities (isolated molecules, 298.15 K, from a machine-learned potential, ±2 kJ/mol)

NCCC(N)=S:

| ion formed | atom | proton affinity (kJ/mol) |
| --- | --- | --- |
| NC(=S)CC[NH3+] | N | 945.9 |
| NCCC(N)=[SH+] | S | 922.7 |

CSc1ccc2nc(C(C)C)[nH]c2c1:

| ion formed | atom | proton affinity (kJ/mol) |
| --- | --- | --- |
| CSc1ccc2[nH+]c(C(C)C)[nH]c2c1 | N | 984.5 |
| C[SH+]c1ccc2nc(C(C)C)[nH]c2c1 | S | 869.6 |

OC1=NCCO1:

| ion formed | atom | proton affinity (kJ/mol) |
| --- | --- | --- |
| OC1=[NH+]CCO1 | N | 928.6 |
| OC1=NCC[OH+]1 | O | 734.3 |
| [OH2+]C1=NCCO1 | O | 685.2 |

CCc1cc(C(C)=O)nc(Cl)n1:

| ion formed | atom | proton affinity (kJ/mol) |
| --- | --- | --- |
| CCc1cc(C(C)=O)[nH+]c(Cl)n1 | N | 895.6 |
| CCc1cc(C(C)=O)nc(Cl)[nH+]1 | N | 884.8 |
| CCc1cc(C(C)=[OH+])nc(Cl)n1 | O | 836.9 |

CP(C)C1c2c(Cl)ccc(C#N)c2C1S(N)(=O)=O:

| ion formed | atom | proton affinity (kJ/mol) |
| --- | --- | --- |
| C[PH+](C)C1c2c(Cl)ccc(C#N)c2C1S(N)(=O)=O | P | 936.1 |
| CP(C)C1c2c(Cl)ccc(C#[NH+])c2C1S(N)(=O)=O | N | 829.3 |

CSCOc1cccc(C=O)c1:

| ion formed | atom | proton affinity (kJ/mol) |
| --- | --- | --- |
| CSCOc1cccc(C=[OH+])c1 | O | 850.3 |
| C[SH+]COc1cccc(C=O)c1 | S | 818.7 |
| CSC[OH+]c1cccc(C=O)c1 | O | 790.7 |